**Bond dissociation enthalpy by substituent, computed (gas phase, 298.15 K, machine-learned potential, ±0.02 eV)**

{"substituent": "4-chlorophenyl", "molecule": "O=CC(Br)Cc1ccc(Cl)cc1", "product": "O=C[CH]Br + [CH2]c1ccc(Cl)cc1", "bond_dissociation_enthalpy_ev": 3.009}
{"substituent": "4-(trifluoromethyl)phenyl", "molecule": "O=CC(Br)Cc1ccc(C(F)(F)F)cc1", "product": "O=C[CH]Br + [CH2]c1ccc(C(F)(F)F)cc1", "bond_dissociation_enthalpy_ev": 3.012}
{"substituent": "silyl", "molecule": "O=CC(Br)C[SiH3]", "product": "O=C[CH]Br + [CH2][SiH3]", "bond_dissociation_enthalpy_ev": 3.411}
{"substituent": "tert-butyl", "molecule": "CC(C)(C)CC(Br)C=O", "product": "[CH2]C(C)(C)C + O=C[CH]Br", "bond_dissociation_enthalpy_ev": 3.508}
{"substituent": "H", "molecule": "CC(Br)C=O", "product": "[CH3] + O=C[CH]Br", "bond_dissociation_enthalpy_ev": 3.570}
{"substituent": "carboxymethyl", "molecule": "O=CC(Br)CCC(=O)O", "product": "O=C[CH]Br + [CH2]CC(=O)O", "bond_dissociation_enthalpy_ev": 3.590}

{"substituent": "H", "molecule": "CC(=O)CCc1ccccc1", "product": "CC(=O)CCc1[c]cccc1 + [H]", "bond_dissociation_enthalpy_ev": 4.864}
{"substituent": "acetoxy", "molecule": "CC(=O)CCc1cccc(OC(C)=O)c1", "product": "CC(=O)CCc1[c]c(OC(C)=O)ccc1 + [H]", "bond_dissociation_enthalpy_ev": 4.877}
{"substituent": "methylthio", "molecule": "CSc1cccc(CCC(C)=O)c1", "product": "CSc1[c]c(CCC(C)=O)ccc1 + [H]", "bond_dissociation_enthalpy_ev": 4.879}
{"substituent": "phenyl", "molecule": "CC(=O)CCc1cccc(-c2ccccc2)c1", "product": "CC(=O)CCc1[c]c(-c2ccccc2)ccc1 + [H]", "bond_dissociation_enthalpy_ev": 4.902}
{"substituent": "amino", "molecule": "CC(=O)CCc1cccc(N)c1", "product": "CC(=O)CCc1[c]c(N)ccc1 + [H]", "bond_dissociation_enthalpy_ev": 4.905}
{"substituent": "methoxycarbonyl", "molecule": "COC(=O)c1cccc(CCC(C)=O)c1", "product": "COC(=O)c1[c]c(CCC(C)=O)ccc1 + [H]", "bond_dissociation_enthalpy_ev": 4.916}
{"substituent": "ethynyl", "molecule": "C#Cc1cccc(CCC(C)=O)c1", "product": "C#Cc1[c]c(CCC(C)=O)ccc1 + [H]", "bond_dissociation_enthalpy_ev": 4.921}
{"substituent": "hydroxymethyl", "molecule": "CC(=O)CCc1cccc(CO)c1", "product": "CC(=O)CCc1[c]c(CO)ccc1 + [H]", "bond_dissociation_enthalpy_ev": 4.922}
{"substituent": "bromo", "molecule": "CC(=O)CCc1cccc(Br)c1", "product": "CC(=O)CCc1[c]c(Br)ccc1 + [H]", "bond_dissociation_enthalpy_ev": 4.923}
{"substituent": "mercapto", "molecule": "CC(=O)CCc1cccc(S)c1", "product": "CC(=O)CCc1[c]c(S)ccc1 + [H]", "bond_dissociation_enthalpy_ev": 4.929}
{"substituent": "acetamido", "molecule": "CC(=O)CCc1cccc(NC(C)=O)c1", "product": "CC(=O)CCc1[c]c(NC(C)=O)ccc1 + [H]", "bond_dissociation_enthalpy_ev": 4.931}
{"substituent": "fluoro", "molecule": "CC(=O)CCc1cccc(F)c1", "product": "CC(=O)CCc1[c]c(F)ccc1 + [H]", "bond_dissociation_enthalpy_ev": 4.976}

{"substituent": "H", "molecule": "CCC(C)OC(C)=O", "product": "C[CH]CC + CC([O])=O", "bond_dissociation_enthalpy_ev": 3.930}
{"substituent": "isopropyl", "molecule": "CCC(C)OC(=O)CC(C)C", "product": "C[CH]CC + CC(C)CC([O])=O", "bond_dissociation_enthalpy_ev": 3.945}
{"substituent": "cyclobutyl", "molecule": "CCC(C)OC(=O)CC1CCC1", "product": "C[CH]CC + [O]C(=O)CC1CCC1", "bond_dissociation_enthalpy_ev": 3.946}
{"substituent": "allyl", "molecule": "C=CCCC(=O)OC(C)CC", "product": "C=CCCC([O])=O + C[CH]CC", "bond_dissociation_enthalpy_ev": 3.964}
{"substituent": "chloro", "molecule": "CCC(C)OC(=O)CCl", "product": "C[CH]CC + [O]C(=O)CCl", "bond_dissociation_enthalpy_ev": 3.995}
{"substituent": "acetamido", "molecule": "CCC(C)OC(=O)CNC(C)=O", "product": "C[CH]CC + CC(=O)NCC([O])=O", "bond_dissociation_enthalpy_ev": 4.064}